A relaxed molecule, calculated positions (Å). Atoms in no particular order

{"atoms": ["B", "O", "F", "H", "H", "O", "H", "H", "O", "F", "H", "C", "H", "C", "C", "O", "C", "H", "H", "C", "F"],
 "positions": [[-0.44, 1.63, 1.19], [-0.23, -0.71, 0.53], [-1.18, 1.59, -1.47], [0.22, -3.94, 0.46], [-0.59, 3.51, 1.63], [0.02, 2.91, 1.21], [1.76, 0.2, -1.21], [-1.17, -3.0, 1.06], [1.7, -1.84, 0.33], [-0.49, -0.3, -2.27], [-1.83, 0.39, 1.64], [-0.38, -3.05, 0.32], [1.44, 1.89, -0.82], [-0.09, 0.93, -1.91], [0.5, 0.53, 0.53], [-1.63, 1.31, 1.76], [0.5, -1.84, 0.4], [-0.84, -3.07, -0.66], [1.39, 0.41, 1.15], [1.0, 0.9, -0.87], [0.32, 1.55, -3.02]]}

Bonds of each atom but hydrogen, with their lengths:
B1: O6 1.36, C15 1.59, O16 1.36
O2: C15 1.44, C17 1.35
F3: C14 1.35
O6: B1 1.36, H5 0.95
O9: C17 1.20
F10: C14 1.34
C12: H4 1.08, H8 1.08, C17 1.50, H18 1.08
C14: F3 1.35, F10 1.34, C20 1.51, F21 1.34
C15: B1 1.59, O2 1.44, H19 1.09, C20 1.53
O16: B1 1.36, H11 0.95
C17: O2 1.35, O9 1.20, C12 1.50
C20: H7 1.09, H13 1.08, C14 1.51, C15 1.53
F21: C14 1.34

Double bond: O9=C17

SMILES: CC(=O)O[C@@H](CC(F)(F)F)B(O)O

Atoms in the order of the SMILES: C12, C17, O9, O2, C15, C20, C14, F21, F3, F10, B1, O16, O6